**Isomers (calculated, isolated molecules, 298.15 K)**

**C5H8O3 (±1.5 kJ/mol)**

isomer: relative enthalpy (kJ/mol)
- C=C(C)COC(=O)O: 31.6
- C=CO[C@H](O)/C=C\O: 180.7
- C=CCC(=O)COO: 380.7
- OC[C@H]1O[C@@H]1[C@@H]1CO1: 291.4
- CCCC(=O)C(=O)O: 4.1
- CCC(=O)OCC=O: 49.9
- C1OC[C@H]([C@H]2CO2)O1: 241.0
- C=C[C@H](O)[C@H](O)C=O: 144.5
- CC#CCC(O)(O)O: 145.1
- OC[C@H]1C=CCOO1: 378.7
- CC(C)C(=O)C(=O)O: 0.0
- COCC(=O)CC=O: 145.8

**C6H9NO4 (±0.9 kJ/mol)**

- COC(=O)/C(O)=C\C(=O)CN: 39.2
- COC(=O)/C(O)=C/C(=O)CN: 0.0

**C11H18F2N2O2S (±1.2 kJ/mol)**

- C=C[C@]1([C@@H](C)NN)O[C@H]2CCO[C@]2(C(F)F)CS1: 16.6
- C=C[C@]1([C@H](C)NN)O[C@@H]2CCO[C@]2(C(F)F)CS1: 1.3
- C=C[C@]1([C@H](C)NN)O[C@H]2CCO[C@]2(C(F)F)CS1: 13.5
- C=C[C@]1([C@H](C)NN)O[C@H]2CCO[C@@]2(C(F)F)CS1: 0.0

**C3H7BO2S (±0.7 kJ/mol)**

- OB(O)/C=C/CS: 0.0
- OB(O)/C=C\CS: 3.3

**C11H13NO2S (±1 kJ/mol)**

- C=C[C@H](OC/C=C\C(N)=O)c1cccs1: 5.2
- C=C[C@H](OC/C=C/C(N)=O)c1cccs1: 0.0

**C8H13NO (±0.8 kJ/mol)**

- C=C[C@H]1CCC(=O)[C@@H](N)C1: 0.0
- C=C[C@H]1CCC(=O)[C@H](N)C1: 4.5